## Conformers, calculated (gas phase, atoms numbered as in the SMILES, hydrogens last, machine-learned potential, ±0.1 kcal/mol)

### CC(=O)C[C@@H]1N[C@@H]1[SiH3]

conformer: shape | energy above the lowest (kcal/mol)
1: C1-C2-C4-C5 165°; C2-C4-C5-N6 -89° | 0.00
2: C1-C2-C4-C5 91°; C2-C4-C5-N6 -80° | 0.16
3: C1-C2-C4-C5 -176°; C2-C4-C5-N6 146° | 0.21
4: C1-C2-C4-C5 174°; C2-C4-C5-N6 156° | 1.55

### CC/C=C\c1cccc(N)c1

1: C1-C2-C3-C4 -111°; C3-C4-C5-C6 -140°; C8-C9-N10-H22 -156° | 0.00
2: C1-C2-C3-C4 -111°; C3-C4-C5-C6 42°; C8-C9-N10-H22 -156° | 0.05
3: C1-C2-C3-C4 134°; C3-C4-C5-C6 42°; C8-C9-N10-H22 -28° | 0.10
4: C1-C2-C3-C4 -133°; C3-C4-C5-C6 -42°; C8-C9-N10-H22 -156° | 0.12
5: C1-C2-C3-C4 115°; C3-C4-C5-C6 -90°; C8-C9-N10-H22 -27° | 1.40

### Sc1ccnc(-c2ccccc2)c1

1: H14-S1-C2-C3 -1°; N5-C6-C7-C8 -156° | 0.00
2: H14-S1-C2-C3 -179°; N5-C6-C7-C8 -27° | 0.01

### CO[C@@H]1CC[C@@H](CCl)C1=O

1: C1-O2-C3-C4 -164°; C5-C6-C7-Cl8 59° | 0.00
2: C1-O2-C3-C4 -175°; C5-C6-C7-Cl8 53° | 0.24
3: C1-O2-C3-C4 -164°; C5-C6-C7-Cl8 -66° | 0.49
4: C1-O2-C3-C4 -174°; C5-C6-C7-Cl8 -69° | 0.82
5: C1-O2-C3-C4 -73°; C5-C6-C7-Cl8 58° | 1.59